## Bonds broken and formed (computed, gas phase, 298.15 K, bond dissociation enthalpies in kcal/mol, from a machine-learned potential, ±0.5 kcal/mol)

CN=CCC(C)=O + Br → CBr + CC(=O)CC=N; broken C-N in CN=CCC(C)=O 74.6, Br-H in Br 87.2; formed C-Br in CBr 70.2, N-H in CC(=O)CC=N 90.2; ΔH 161.8 - 160.4 = 1.4 kcal/mol